# Reaction energies (calculated, isolated molecules, 298.15 K, ±1.8 to 4 kJ/mol)

{"reaction": "C1COCSC1 + OO (hydrogen peroxide) -> O=S1CCCOC1 + O (water)", "delta_h_kj_per_mol": -210}
{"reaction": "C1COCSC1 + ClCl (chlorine) -> ClC1OCCCS1 + Cl (hydrogen chloride)", "delta_h_kj_per_mol": -117}
{"reaction": "COC(=O)C1COC(Br)C1 + Cl (hydrogen chloride) -> COC(=O)C1COC(Cl)C1 + Br (hydrogen bromide)", "delta_h_kj_per_mol": 7}
{"reaction": "COC(=O)C1COC(Br)C1 -> COC(=O)C1C=COC1 + Br (hydrogen bromide)", "delta_h_kj_per_mol": 74}
{"reaction": "O=S(=O)(O)OCB(O)O + O (water) -> O=S(=O)(O)O + OCB(O)O", "delta_h_kj_per_mol": 21}
{"reaction": "O=S(=O)(O)OCB(O)O + ClCl (chlorine) -> O=S(=O)(O)OC(Cl)B(O)O + Cl (hydrogen chloride)", "delta_h_kj_per_mol": -103}
{"reaction": "CC(=O)Nc1ccc2c(C(F)(F)F)c[nH]c2c1 + O (water) -> CC(=O)O (acetic acid) + Nc1ccc2c(C(F)(F)F)c[nH]c2c1", "delta_h_kj_per_mol": 12}
{"reaction": "CC(=O)Nc1ccc2c(C(F)(F)F)c[nH]c2c1 + O[N+](=O)[O-] (nitric acid) -> CC(=O)Nc1ccc2c(C(F)(F)F)c[nH]c2c1[N+](=O)[O-] + O (water)", "delta_h_kj_per_mol": -132}
{"reaction": "C[SiH2]CN + ClCl (chlorine) -> C[SiH2]C(N)Cl + Cl (hydrogen chloride)", "delta_h_kj_per_mol": -147}
{"reaction": "C[SiH2]CN + ClCl (chlorine) -> NC[SiH2]CCl + Cl (hydrogen chloride)", "delta_h_kj_per_mol": -104}
{"reaction": "C[Si](C)(C)C=CO + Cl (hydrogen chloride) -> C[Si](C)(C)CC(O)Cl", "delta_h_kj_per_mol": -56}
{"reaction": "C[Si](C)(C)C=CO + O (water) -> C[Si](C)(C)C(O)CO", "delta_h_kj_per_mol": 0}